Geometry (calculated, gas phase, Å, at the energy minimum):

36
C11H20N2O3
O -2.120 -2.432 0.825
H 0.691 -4.078 1.275
N -3.548 1.124 0.824
C -0.392 -3.999 1.350
C -1.106 1.800 0.554
H -1.296 -0.010 1.739
O 1.862 0.080 -0.474
H -3.379 0.131 0.930
H -1.137 2.471 1.419
C 0.580 0.030 -1.150
O 2.900 0.104 -2.472
C 2.951 0.124 -1.271
H -1.360 -0.650 -0.653
C -0.601 0.442 1.032
C -2.532 1.739 -0.017
H 0.356 0.564 1.544
H 0.934 1.812 -2.278
H -3.544 1.530 1.750
H 4.258 -0.644 0.230
N -0.006 -1.838 0.303
C -0.928 -2.695 0.816
C -0.407 -0.518 -0.138
H -2.539 1.207 -0.968
H -0.692 -4.098 2.390
H 0.820 2.607 0.041
H 5.065 0.201 -1.114
C -0.120 2.376 -0.466
C 0.162 1.414 -1.622
H -0.732 1.287 -2.237
H 4.195 1.110 0.146
H 0.971 -2.010 0.462
H -0.849 -4.813 0.793
H 0.681 -0.648 -1.997
H -0.500 3.317 -0.868
C 4.206 0.201 -0.453
H -2.845 2.761 -0.243

Structure: CC(=O)N[C@H]1C[C@H](CN)CC[C@H]1OC(C)=O

36
C11H20N2O3
O 0.592 -2.720 -1.680
H -2.545 -2.397 3.926
H -1.805 -1.429 -0.091
H -1.345 0.743 0.894
H 3.519 2.961 -1.889
H 0.633 -0.104 -2.182
C -0.359 0.308 1.073
H 0.284 1.930 2.303
C 0.311 0.486 -1.323
H -0.797 -2.656 3.685
C 1.330 1.567 -0.985
C -1.590 -1.915 3.759
H 2.685 4.134 -2.632
C 0.879 2.329 0.256
H -0.052 2.857 0.020
H -1.238 -4.558 -1.484
C -1.647 -1.116 2.492
C 0.088 -0.471 -0.152
C -1.648 -3.553 -1.506
H 1.614 3.088 0.518
H 2.285 1.075 -0.759
H -1.351 -1.257 4.591
N -0.879 -1.498 -0.480
H -2.465 -3.469 -0.793
O -0.456 -0.565 2.221
C 0.645 1.386 1.430
H 1.034 -0.969 0.076
C 1.552 2.492 -2.172
H 1.583 0.901 1.714
C -0.535 -2.571 -1.234
N 2.629 3.442 -1.898
H -2.037 -3.369 -2.507
H -0.646 0.953 -1.582
H 1.728 1.882 -3.066
H 0.638 3.063 -2.349
O -2.631 -0.983 1.802

Structure: CC(=O)N[C@H]1C[C@@H](CN)CC[C@@H]1OC(C)=O

34
C10H20N2O2
H 0.778 2.076 -0.802
H 1.873 -1.362 -1.799
C 1.707 -1.253 -0.721
H 0.213 -1.753 0.727
H -1.392 1.047 -1.355
C -1.285 2.016 1.104
C -1.794 2.112 2.524
H -1.452 -0.015 1.162
C 0.330 -1.795 -0.359
C 1.818 0.223 -0.359
C -0.787 -0.993 -1.030
H -2.294 -2.497 -1.308
H 3.202 1.864 -0.495
H 0.863 0.938 -2.143
C -2.170 -1.576 -0.730
O 4.252 0.131 -0.040
H 0.244 -2.845 -0.651
N -1.023 0.757 0.668
C 0.724 1.019 -1.060
C -0.677 0.506 -0.726
H -2.058 1.145 2.945
C 3.183 0.791 -0.706
H -3.357 -1.989 0.888
H -0.645 -1.079 -2.112
H -1.871 -2.619 1.012
H -2.933 -0.875 -1.070
H 4.169 0.313 0.898
H -1.019 2.567 3.138
H 1.674 0.327 0.724
H -2.659 2.770 2.539
H 3.378 0.660 -1.772
N -2.380 -1.798 0.711
H 2.489 -1.823 -0.220
O -1.100 3.011 0.420

Structure: CC(=O)N[C@H]1C[C@H](CO)CC[C@H]1CN